Calculated tautomeric equilibria (gas phase, 298.15 K, from a machine-learned potential, ±1.5 kJ/mol)

tautomer A: tautomer B | ΔH (A to B) (kJ/mol) | ΔG (A to B) (kJ/mol) | B at equilibrium (%)
- NCC1CCC1C=O: NCC1CCC1=CO | 29.4 | 31.9 | <1